Calculated heats of reaction (gas phase, 298.15 K, ±0.03 eV):

reaction	reaction enthalpy (eV)
CC(=O)c1cccc(S(C)(=O)=O)n1 + ClCl → CS(=O)(=O)c1cccc(C(=O)CCl)n1 + Cl	-1.052
CC(=O)c1cccc(S(C)(=O)=O)n1 + NO → CC(=NO)c1cccc(S(C)(=O)=O)n1 + O	-0.508
CC(=O)c1cccc(S(C)(=O)=O)n1 + O[N+](=O)[O-] → CC(=O)c1nc(S(C)(=O)=O)ccc1[N+](=O)[O-] + O	-0.854
CC(=O)c1cccc(S(C)(=O)=O)n1 + O[N+](=O)[O-] → CC(=O)c1cc([N+](=O)[O-])cc(S(C)(=O)=O)n1 + O	-1.073
CC(=O)c1cccc(S)n1 + C → CC + O=Cc1cccc(S)n1	0.430
CC(=O)c1cccc(S)n1 + ClCl → CC(=O)c1nc(S)ccc1Cl + Cl	-0.986
CC(=O)c1cccc(S)n1 + C#N → CC(O)(C#N)c1cccc(S)n1	-0.415
CC(=O)c1cccc(S)n1 + CN → CN=C(C)c1cccc(S)n1 + O	-0.053
CC(=O)c1cccc([N+](=O)[O-])n1 + CO → COC(C)(O)c1cccc([N+](=O)[O-])n1	-0.393
CC(=O)c1cccc([N+](=O)[O-])n1 + 3 [H][H] → CC(=O)c1cccc(N)n1 + 2 O	-5.114
CC(=O)c1cccc([N+](=O)[O-])n1 + [H][H] → CC(O)c1cccc([N+](=O)[O-])n1	-0.625
CC(C)(C)c1cccc(-c2ccccc2)n1 + O[N+](=O)[O-] → CC(C)(C)c1ccc([N+](=O)[O-])c(-c2ccccc2)n1 + O	-1.056
CC(C)(C)c1cccc(-c2ccccc2)n1 + O[N+](=O)[O-] → CC(C)(C)c1cccc(-c2ccccc2[N+](=O)[O-])n1 + O	-1.170
CC(C)(C)c1cccc(-c2ccccc2)n1 + ClCl → CC(C)(CCl)c1cccc(-c2ccccc2)n1 + Cl	-1.276
CC(C)(C)c1cccc(-c2ccccc2)n1 + ClCl → CC(C)(C)c1cccc(-c2ccccc2Cl)n1 + Cl	-1.179
CC(C)(C)c1cccc(Br)n1 + O[N+](=O)[O-] → CC(C)(C)c1cc([N+](=O)[O-])cc(Br)n1 + O	-1.190
CC(C)(C)c1cccc(Br)n1 + C → CC + CC(C)c1cccc(Br)n1	0.187
CC(C)(C)c1cccc(Br)n1 + O[N+](=O)[O-] → CC(C)(C)c1ccc([N+](=O)[O-])c(Br)n1 + O	-0.959
CC(C)(C)c1cccc(Br)n1 + Cl → CC(C)(C)c1cccc(Cl)n1 + Br	0.028
CC(C)(C)c1cccc(C(C)(C)C)n1 + ClCl → CC(C)(C)c1cc(Cl)cc(C(C)(C)C)n1 + Cl	-1.306
CC(C)(C)c1cccc(C(C)(C)C)n1 + ClCl → CC(C)(C)c1cccc(C(C)(C)CCl)n1 + Cl	-1.248
CC(C)(C)c1cccc(C(C)(C)C)n1 + ClCl → CC(C)(C)c1ccc(Cl)c(C(C)(C)C)n1 + Cl	-1.093
CC(C)(C)c1cccc(C(N)=O)n1 + O → CC(C)(C)c1cccc(C(=O)O)n1 + N	0.140
CC(C)(C)c1cccc(C(N)=O)n1 + O[N+](=O)[O-] → CC(C)(C)c1nc(C(N)=O)ccc1[N+](=O)[O-] + O	-0.928
CC(C)(C)c1cccc(C(N)=O)n1 + ClCl → CC(C)(C)c1cc(Cl)cc(C(N)=O)n1 + Cl	-1.268
CC(C)(C)c1cccc(C(N)=O)n1 + ClCl → CC(C)(CCl)c1cccc(C(N)=O)n1 + Cl	-1.251
CC(C)(C)c1cccc(CN)n1 + ClCl → CC(C)(CCl)c1cccc(CN)n1 + Cl	-1.252
CC(C)(C)c1cccc(CN)n1 + ClCl → CC(C)(C)c1cccc(C(N)Cl)n1 + Cl	-1.520
CC(C)(C)c1cccc(Cc2ccccc2)n1 + O[N+](=O)[O-] → CC(C)(C)c1cc([N+](=O)[O-])cc(Cc2ccccc2)n1 + O	-1.275
CC(C)(C)c1cccc(Cc2ccccc2)n1 + ClCl → CC(C)(C)c1cccc(Cc2cccc(Cl)c2)n1 + Cl	-1.294
CC(C)(C)c1cccc(Cc2ccccc2)n1 + ClCl → CC(C)(C)c1cccc(C(Cl)c2ccccc2)n1 + Cl	-1.215
CC(C)(C)c1cccc(Cc2ccccc2)n1 + ClCl → CC(C)(C)c1cc(Cl)cc(Cc2ccccc2)n1 + Cl	-1.291
CC(C)(C)c1cccc(Cl)n1 + O[N+](=O)[O-] → CC(C)(C)c1cc([N+](=O)[O-])cc(Cl)n1 + O	-1.191
CC(C)(C)c1cccc(Cl)n1 + ClCl → CC(C)(C)c1ccc(Cl)c(Cl)n1 + Cl	-1.152
CC(C)(C)c1cccc(Cl)n1 + ClCl → CC(C)(CCl)c1cccc(Cl)n1 + Cl	-1.265
CC(C)(C)c1cccc(Cl)n1 + C → CC + CC(C)c1cccc(Cl)n1	0.187
CC(C)(C)c1cccc(F)n1 + ClCl → CC(C)(C)c1ccc(Cl)c(F)n1 + Cl	-1.132
CC(C)(C)c1cccc(F)n1 + O[N+](=O)[O-] → CC(C)(C)c1cc([N+](=O)[O-])cc(F)n1 + O	-1.191
CC(C)(C)c1cccc(F)n1 + O[N+](=O)[O-] → CC(C)(C)c1ccc([N+](=O)[O-])c(F)n1 + O	-0.977
CC(C)(C)c1cccc(F)n1 + C → CC + CC(C)c1cccc(F)n1	0.186
CC(C)(C)c1cccc(S)n1 + ClCl → CC(C)(CCl)c1cccc(S)n1 + Cl	-1.265
CC(C)(C)c1cccc(S)n1 + C → CC + CC(C)c1cccc(S)n1	0.183
CC(C)(C)c1cccc(S)n1 + ClCl → CC(C)(C)c1cc(Cl)cc(S)n1 + Cl	-1.277
CC(C)(C)c1cccc(S)n1 + O[N+](=O)[O-] → CC(C)(C)c1ccc([N+](=O)[O-])c(S)n1 + O	-1.101